Tautomers (computed, gas phase, 298.15 K, ±0.5 kcal/mol):

tautomer A	tautomer B	ΔH (A to B) (kcal/mol)	ΔG (A to B) (kcal/mol)	B at equilibrium (%)
COC(=O)C1CC(SC)OC1=O	COC(=O)C1=C(O)OC(SC)C1	9.2	9.8	<1
COC(=O)C1CC(SC)OC1=O	COC(O)=C1CC(SC)OC1=O	10.4	11.1	<1